Computed bond lengths and angles of C[C@H]1Cc2[nH]cnc2C[C@H](C#C[C@@H]2C[C@H]3CCCC[C@@H]32)S1 (isolated molecules, atoms numbered as in the SMILES, hydrogens last)

bond: length (Å)
C1-C2: 1.523
C2-C3: 1.530
C3-C4: 1.492
C4:N5: 1.378
N5:C6: 1.359
C6:N7: 1.310
N7:C8: 1.380
C8-C9: 1.492
C9-C10: 1.536
C10-C11: 1.461
C11#C12: 1.208
C12-C13: 1.456
C13-C14: 1.572
C14-C15: 1.542
C15-C16: 1.508
C16-C17: 1.540
C17-C18: 1.539
C18-C19: 1.540
C19-C20: 1.507
C10-S21: 1.831
S21-C2: 1.826
C8:C4: 1.371
C20-C13: 1.557
C20-C15: 1.525

angle: value (degrees)
C1-C2-C3: 112.7
C1-C2-S21: 112.6
C3-C2-S21: 114.5
C2-C3-C4: 114.0
C3-C4-N5: 122.0
C3-C4-C8: 133.1
N5-C4-C8: 104.8
C4-N5-C6: 107.7
N5-C6-N7: 111.5
C6-N7-C8: 105.5
N7-C8-C9: 120.6
N7-C8-C4: 110.4
C9-C8-C4: 129.0
C8-C9-C10: 113.7